# Bonds broken and formed, calculated (gas phase, 298.15 K, bond dissociation enthalpies in kcal/mol, ±0.6 kcal/mol)

Cc1cc(C(F)(F)F)ccc1[N+](=O)[O-] + methane, C -> Cc1ccc(C(F)(F)F)cc1C + O=[NH+][O-]: ΔH 0.4 kcal/mol
  broken: C-N in Cc1cc(C(F)(F)F)ccc1[N+](=O)[O-] 70.1, C-H in methane, C 104.7
  formed: C-C in Cc1ccc(C(F)(F)F)cc1C 104.0, N-H in O=[NH+][O-] 70.4